**Computed tautomers (gas phase, 298.15 K, ±0.6 kcal/mol)**

tautomer A,tautomer B,ΔH (A to B) (kcal/mol),ΔG (A to B) (kcal/mol),B at equilibrium (%)
CCOC(=O)C(N)C(N)=O,CCOC(O)=C(N)C(N)=O,8.3,8.4,<1
CCOC(=O)C(N)C(N)=O,CCOC(=O)C(=N)C(N)O,22.0,21.9,<1
CCOC(=O)C(N)C(N)=O,CCOC(O)C(=N)C(N)=O,18.8,18.9,<1
CCOC(=O)C(N)C(N)=O,CCOC(O)C(=N)C(=N)O,32.8,33.1,<1
O=C(NC(C(=O)O)[N+](=O)[O-])c1ccccc1,O=C(O)C(N=C(O)c1ccccc1)[N+](=O)[O-],12.2,12.7,<1
O=C(NC(C(=O)O)[N+](=O)[O-])c1ccccc1,O=C(NC(=C(O)O)[N+](=O)[O-])c1ccccc1,5.7,7.0,<1
O=C(NC(C(=O)O)[N+](=O)[O-])c1ccccc1,O=[N+]([O-])C(N=C(O)c1ccccc1)=C(O)O,15.3,16.7,<1
O=C(NC(C(=O)O)[N+](=O)[O-])c1ccccc1,O=C(O)C(NC(=O)c1ccccc1)=[N+]([O-])O,8.6,9.1,<1